**Electron affinities of radicals, calculated (isolated molecules, 298.15 K, ±0.02 eV)**

radical: anion; electron affinity (eV)
[CH2]C(=O)OC(=O)C=CC(C)O: [CH2-]C(=O)OC(=O)C=CC(C)O; 2.599
CC(=O)OC(=O)C=CC(C)[O]: CC(=O)OC(=O)C=CC(C)[O-]; 2.738